Isomers, computed (gas phase, 298.15 K)

C14H18N4S (±1.2 kJ/mol):

isomer: enthalpy above the lowest of these (kJ/mol)
CC(C)(CCN)c1ccc(/C=C\c2nnsn2)cc1: 17
CC(C)(CCN)c1ccc(/C=C/c2nnsn2)cc1: 0

C7H8F3N3 (±2 kJ/mol):

NN(Cc1ccncc1)C(F)(F)F: 70
C=C[C@H](C)c1[nH]nnc1C(F)(F)F: 113
C=Cc1n[nH]c([C@H](C)C(F)(F)F)n1: 0
CN(CC(F)(F)F)c1cnccn1: 11
N[C@H]1CCc2c1cnn2C(F)(F)F: 60

C11H16O (±0.9 kJ/mol):

C#C[C@H]1C[C@H](C(C)C)CCC1=O: 0
C#C[C@H]1C[C@@H](C(C)C)CCC1=O: 4